**Conformers of COc1ccc(-c2cc(C=O)no2)cc1, calculated (isolated molecules, atoms numbered as in the SMILES, hydrogens last, ±0.4 kJ/mol)**

conformer: shape | relative energy (kJ/mol)
1: C1-O2-C3-C4 -179°; C5-C6-C7-C8 1°; C8-C9-C10-O11 0° | 0.00
2: C1-O2-C3-C4 180°; C5-C6-C7-C8 179°; C8-C9-C10-O11 1° | 0.48
3: C1-O2-C3-C4 1°; C5-C6-C7-C8 -180°; C8-C9-C10-O11 179° | 19.07
4: C1-O2-C3-C4 180°; C5-C6-C7-C8 180°; C8-C9-C10-O11 -179° | 19.85